Reaction enthalpies from bond strengths, calculated (isolated molecules, 298.15 K, bond dissociation enthalpies in kcal/mol, ±0.5 kcal/mol)

C=CC1NC(=O)C1C1CO1 + hydrogen chloride, Cl -> C=CC1NC(=O)C1(Cl)C1CO1 + hydrogen, [H][H]: ΔH 15.8 kcal/mol
  broken: C-H in C=CC1NC(=O)C1C1CO1 98.4, Cl-H in hydrogen chloride, Cl 103.0
  formed: C-Cl in C=CC1NC(=O)C1(Cl)C1CO1 81.5, H-H in hydrogen, [H][H] 104.1